Computed bonds broken and formed (gas phase, 298.15 K, bond dissociation enthalpies in kJ/mol, ±2 kJ/mol):

CC(=CB(O)O)[N+](=O)[O-] + hydrogen chloride (Cl) → O=[N+]([O-])C(=CB(O)O)CCl + hydrogen ([H][H])
Broken: C-H in CC(=CB(O)O)[N+](=O)[O-] 368, Cl-H in hydrogen chloride (Cl) 431
Formed: C-Cl in O=[N+]([O-])C(=CB(O)O)CCl 282, H-H in hydrogen ([H][H]) 435
ΔH = 799 - 717 = 82 kJ/mol

NCC1COC(CO)C1 + chlorine (ClCl) → OCC1CC(CCl)CO1 + NCl
Broken: C-N in NCC1COC(CO)C1 357, Cl-Cl in chlorine (ClCl) 242
Formed: C-Cl in OCC1CC(CCl)CO1 351, N-Cl in NCl 256
ΔH = 599 - 607 = -8 kJ/mol

ON=CC(F)(F)F + ammonia (N) → NC=NO + fluoroform (FC(F)F)
Broken: C-C in ON=CC(F)(F)F 417, N-H in ammonia (N) 449
Formed: C-N in NC=NO 433, C-H in fluoroform (FC(F)F) 446
ΔH = 866 - 879 = -13 kJ/mol